A relaxed molecule: calculated positions (Å); atoms in no particular order

18
C5H9NO2S
O -2.608 -0.261 -1.649
H 0.520 -0.313 -1.222
H -1.418 -0.658 0.812
C 1.945 0.708 3.378
C 0.488 0.245 1.158
C -0.789 0.110 0.357
H 2.419 -0.254 3.219
O 1.586 0.093 0.673
N -0.456 -0.219 -0.999
H -1.351 1.044 0.413
H 0.128 -0.767 -3.402
S 0.228 0.644 2.852
H -1.347 0.011 -4.011
H 2.475 1.476 2.825
C -1.428 -0.384 -1.929
H 1.932 0.950 4.438
H -1.372 -1.696 -3.595
C -0.956 -0.730 -3.318

SMILES: CSC(=O)CNC(C)=O